Relaxed molecules, calculated positions (Å). Atoms in the order of the SMILES, hydrogens last

Positions:
O1 -1.773 -3.278 -1.490
C2 -1.867 -3.122 -0.290
C3 -1.785 -1.797 0.369
C4 -1.526 -0.710 -0.358
C5 -1.413 0.674 0.199
O6 -1.720 0.630 1.579
C7 -0.021 1.218 -0.053
C8 0.185 2.244 -0.970
C9 1.464 2.735 -1.207
C10 2.520 2.180 -0.504
N11 3.875 2.696 -0.741
O12 4.005 3.586 -1.568
O13 4.787 2.205 -0.095
C14 2.346 1.156 0.417
C15 1.065 0.674 0.635
C16 -2.123 -4.322 0.602
Cl17 -0.924 -4.398 1.918
H18 -1.939 -1.732 1.436
H19 -1.361 -0.814 -1.425
H20 -2.130 1.310 -0.332
H21 -1.604 1.512 1.938
H22 -0.656 2.668 -1.502
H23 1.650 3.529 -1.911
H24 3.201 0.755 0.937
H25 0.898 -0.125 1.343
H26 -2.048 -5.230 0.014
H27 -3.105 -4.245 1.065

Bonds of each atom but hydrogen, with their lengths:
O1: C2 1.214
C2: O1 1.214, C3 1.482, C16 1.517
C3: C2 1.482, C4 1.333, H18 1.080
C4: C3 1.333, C5 1.496, H19 1.085
C5: C4 1.496, O6 1.414, C7 1.516, H20 1.096
O6: C5 1.414, H21 0.959
C7: C5 1.516, C8 1.391, C15 1.396
C8: C7 1.391, C9 1.390, H22 1.082
C9: C8 1.390, C10 1.385, H23 1.077
C10: C9 1.385, N11 1.469, C14 1.388
N11: C10 1.469, O12 1.222, O13 1.221
O12: N11 1.222
O13: N11 1.221
C14: C10 1.388, C15 1.386, H24 1.078
C15: C7 1.396, C14 1.386, H25 1.081
C16: C2 1.517, Cl17 1.782, H26 1.084, H27 1.088
Cl17: C16 1.782

Double bonds: O1=C2, C3=C4, N11=O12
Aromatic bonds: C7:C8, C7:C15, C8:C9, C9:C10, C10:C14, C14:C15

C5 [C@@H]: H20, O6, C7 clockwise seen from C4
C3=C4 E: C2 and C5 on opposite sides

SMILES: O=C(/C=C/[C@@H](O)c1ccc([N+](=O)[O-])cc1)CCl


Positions:
N1 -1.887 -3.523 0.106
C2 -0.951 -3.023 -0.353
C3 0.250 -2.388 -0.894
C4 1.131 -1.822 0.229
C5 0.445 -0.721 0.997
C6 0.109 -0.958 2.253
O7 -0.169 -1.160 3.362
C8 0.094 0.574 0.385
C9 -0.881 1.405 0.951
C10 -1.193 2.633 0.388
C11 -0.534 3.023 -0.765
F12 -0.841 4.206 -1.322
C13 0.423 2.227 -1.362
C14 0.736 1.003 -0.779
H15 -0.058 -1.592 -1.571
H16 0.801 -3.126 -1.476
H17 1.412 -2.628 0.906
H18 2.057 -1.448 -0.212
H19 -1.411 1.085 1.839
H20 -1.943 3.276 0.821
H21 0.914 2.564 -2.263
H22 1.497 0.391 -1.241

Bonds of each atom but hydrogen, with their lengths:
N1: C2 1.156
C2: N1 1.156, C3 1.462
C3: C2 1.462, C4 1.535, H15 1.089, H16 1.089
C4: C3 1.535, C5 1.508, H17 1.089, H18 1.092
C5: C4 1.508, C6 1.322, C8 1.475
C6: C5 1.322, O7 1.161
O7: C6 1.161
C8: C5 1.475, C9 1.401, C14 1.397
C9: C8 1.401, C10 1.386, H19 1.083
C10: C9 1.386, C11 1.384, H20 1.079
C11: C10 1.384, F12 1.343, C13 1.381
F12: C11 1.343
C13: C11 1.381, C14 1.391, H21 1.080
C14: C8 1.397, C13 1.391, H22 1.080

Double bonds: C5=C6, C6=O7
Triple bond: N1#C2
Aromatic bonds: C8:C9, C8:C14, C9:C10, C10:C11, C11:C13, C13:C14

SMILES: N#CCCC(=C=O)c1ccc(F)cc1